Bond dissociation enthalpies (computed, gas phase, 298.15 K, ±2 kJ/mol)

**Fc1ccc(-c2cc(C(F)F)no2)cc1**

bond	radicals formed	bond dissociation enthalpy (kJ/mol)
C-F	fluorine atom, [F] + FC(F)c1cc(-c2cc[c]cc2)on1	530
C-C	Fc1cc[c]cc1 + FC(F)c1c[c]on1	535
C-C	Fc1ccc(-c2c[c]no2)cc1 + F[CH]F	458
C-F	F[CH]c1cc(-c2ccc(F)cc2)on1 + fluorine atom, [F]	460
C-H	Fc1[c]cc(-c2cc(C(F)F)no2)cc1 + hydrogen atom, [H]	484
C-H	Fc1c[c]c(-c2cc(C(F)F)no2)cc1 + hydrogen atom, [H]	475
C-H	Fc1ccc(-c2[c]c(C(F)F)no2)cc1 + hydrogen atom, [H]	511
C-H	F[C](F)c1cc(-c2ccc(F)cc2)on1 + hydrogen atom, [H]	411

**N#CCc1cc(C(=O)O)no1**

bond	radicals formed	bond dissociation enthalpy (kJ/mol)
C-C	[C]#N + [CH2]c1cc(C(=O)O)no1	431
C-C	[CH2]C#N + O=C(O)c1c[c]on1	422
C-C	N#CCc1c[c]no1 + O=[C]O	440
C-O	N#CCc1cc([C]=O)no1 + hydroxyl radical, [OH]	460
C-H	N#C[CH]c1cc(C(=O)O)no1 + hydrogen atom, [H]	348
C-H	N#CCc1[c]c(C(=O)O)no1 + hydrogen atom, [H]	516
O-H	N#CCc1cc(C([O])=O)no1 + hydrogen atom, [H]	463